**Calculated electron affinities of radicals (isolated molecules, 298.15 K, ±1.8 kJ/mol)**

{"radical": "[CH2]S(=O)C=CC(=O)OC", "anion": "[CH2-]S(=O)C=CC(=O)OC", "electron_affinity_kj_per_mol": 211.4}
{"radical": "COC(=O)C=C[S]", "anion": "COC(=O)C=C[S-]", "electron_affinity_kj_per_mol": 276.6}
{"radical": "COC=CC([O])=O", "anion": "COC=CC(=O)[O-]", "electron_affinity_kj_per_mol": 322.8}